**Bond lengths and angles of CC(C)(C)[C@@H]1CCN(C(N)=O)C1, computed (isolated molecules, atoms numbered as in the SMILES, hydrogens last)**

{"bond": "C1-C2", "length_angstrom": 1.528}
{"bond": "C2-C3", "length_angstrom": 1.529}
{"bond": "C2-C4", "length_angstrom": 1.529}
{"bond": "C2-C5", "length_angstrom": 1.537}
{"bond": "C5-C6", "length_angstrom": 1.532}
{"bond": "C6-C7", "length_angstrom": 1.522}
{"bond": "C7-N8", "length_angstrom": 1.457}
{"bond": "N8-C9", "length_angstrom": 1.358}
{"bond": "C9-N10", "length_angstrom": 1.388}
{"bond": "C9=O11", "length_angstrom": 1.220}
{"bond": "N8-C12", "length_angstrom": 1.457}
{"bond": "C12-C5", "length_angstrom": 1.535}

{"angle": "C1-C2-C3", "value_degrees": 108.7}
{"angle": "C1-C2-C4", "value_degrees": 108.8}
{"angle": "C1-C2-C5", "value_degrees": 108.7}
{"angle": "C3-C2-C4", "value_degrees": 109.0}
{"angle": "C3-C2-C5", "value_degrees": 112.8}
{"angle": "C4-C2-C5", "value_degrees": 108.7}
{"angle": "C2-C5-C6", "value_degrees": 117.2}
{"angle": "C2-C5-C12", "value_degrees": 115.7}
{"angle": "C6-C5-C12", "value_degrees": 102.7}
{"angle": "C5-C6-C7", "value_degrees": 103.1}
{"angle": "C6-C7-N8", "value_degrees": 102.3}
{"angle": "C7-N8-C9", "value_degrees": 120.1}
{"angle": "C7-N8-C12", "value_degrees": 112.9}
{"angle": "C9-N8-C12", "value_degrees": 125.6}